Effects of one substituent, calculated (isolated molecules, 298.15 K, ±2 kJ/mol)

Bond dissociation enthalpy:

substituent	molecule	product	bond dissociation enthalpy (kJ/mol)
acetamido	CC(=O)NNC(C(=O)O)c1ccc(C#N)cc1	CC(=O)N[NH] + N#Cc1ccc([CH]C(=O)O)cc1	218.7
cyano	N#CNC(C(=O)O)c1ccc(C#N)cc1	N#C[NH] + N#Cc1ccc([CH]C(=O)O)cc1	250.2
ethyl	CCNC(C(=O)O)c1ccc(C#N)cc1	CC[NH] + N#Cc1ccc([CH]C(=O)O)cc1	279.4
cyanomethyl	N#CCNC(C(=O)O)c1ccc(C#N)cc1	N#CC[NH] + N#Cc1ccc([CH]C(=O)O)cc1	286.2
methoxymethyl	COCNC(C(=O)O)c1ccc(C#N)cc1	COC[NH] + N#Cc1ccc([CH]C(=O)O)cc1	291.5

substituent	molecule	product	bond dissociation enthalpy (kJ/mol)
acetyl	CC(=O)CNc1cccc(Br)c1	CC(=O)[CH]Nc1cccc(Br)c1 + [H]	320.8
ethynyl	C#CCNc1cccc(Br)c1	C#C[CH]Nc1cccc(Br)c1 + [H]	336.5
methyl	CCNc1cccc(Br)c1	C[CH]Nc1cccc(Br)c1 + [H]	381.1
methoxy	COCNc1cccc(Br)c1	CO[CH]Nc1cccc(Br)c1 + [H]	391.3
chloro	ClCNc1cccc(Br)c1	Cl[CH]Nc1cccc(Br)c1 + [H]	397.1

Deprotonation enthalpy:

substituent	molecule	product	deprotonation enthalpy (kJ/mol)
azidocarbonyl	[N-]=[N+]=NC(=O)CC(=O)NCCN	[N-]=[N+]=NC(=O)[CH-]C(=O)NCCN	1378.2
nitro	NCCNC(=O)C[N+](=O)[O-]	NCCNC(=O)[CH-][N+](=O)[O-]	1384.3
phenyl	NCCNC(=O)Cc1ccccc1	NCCNC(=O)[CH-]c1ccccc1	1489.8
trifluoromethoxy	NCCNC(=O)COC(F)(F)F	NCCNC(=O)[CH-]OC(F)(F)F	1530.0
benzyl	NCCNC(=O)CCc1ccccc1	NCCNC(=O)[CH-]Cc1ccccc1	1554.3